## Electron affinities of radicals, calculated (gas phase, 298.15 K, ±2 kJ/mol)

radical: anion, electron affinity (kJ/mol)
[O]CCCCO[N+](=O)[O-]: O=[N+]([O-])OCCCC[O-], 226